**Tautomeric equilibria, calculated (gas phase, 298.15 K, ±0.4 kcal/mol)**

tautomer A,tautomer B,ΔH (A to B) (kcal/mol),ΔG (A to B) (kcal/mol),B at equilibrium (%)
O=Cc1cc(F)[nH]n1,O=Cc1cc(F)n[nH]1,-3.4,-3.3,>99
O=Cc1cc(F)[nH]n1,OC=C1C=C(F)N=N1,20.0,20.3,<1
O=Cc1cc(F)[nH]n1,O=CC1C=C(F)N=N1,29.0,28.5,<1